Isomers of C7H9ClO2 (computed, isolated molecules, 298.15 K, machine-learned potential, ±0.02 eV):

isomer: ΔH relative to the lowest isomer listed (eV)
C=C/C=C(\Cl)C(=O)CCO: 1.086
O=C[C@@H]1C[C@@H](Cl)CCC1=O: 0.000
COC(=O)/C=C/C=C/CCl: 0.692
O=C(O)/C=C(\CCl)C1CC1: 0.723